Computed bond dissociation enthalpy by substituent (isolated molecules, 298.15 K, ±2 kJ/mol):

substituent: molecule; product; bond dissociation enthalpy (kJ/mol)
- 4-chlorophenyl: CN(C)C1=CC(c2ccc(Cl)cc2)C1; CN(C)C1=[C]C(c2ccc(Cl)cc2)C1 + [H]; 475
- 4-methylphenyl: Cc1ccc(C2C=C(N(C)C)C2)cc1; Cc1ccc(C2[C]=C(N(C)C)C2)cc1 + [H]; 474
- methoxycarbonyl: COC(=O)C1C=C(N(C)C)C1; COC(=O)C1[C]=C(N(C)C)C1 + [H]; 479
- 4-nitrophenyl: CN(C)C1=CC(c2ccc([N+](=O)[O-])cc2)C1; CN(C)C1=[C]C(c2ccc([N+](=O)[O-])cc2)C1 + [H]; 476
- phenyl: CN(C)C1=CC(c2ccccc2)C1; CN(C)C1=[C]C(c2ccccc2)C1 + [H]; 475
- H: CN(C)C1=CCC1; CN(C)C1=[C]CC1 + [H]; 474

- H: CNC(=O)c1cccc(C(C)(C)C)c1; CNC(=O)c1c[c]cc(C(C)(C)C)c1 + [H]; 471
- trifluoromethyl: CC(C)(C)c1cccc(C(=O)NCC(F)(F)F)c1; CC(C)(C)c1c[c]cc(C(=O)NCC(F)(F)F)c1 + [H]; 472
- cyano: CC(C)(C)c1cccc(C(=O)NCC#N)c1; CC(C)(C)c1c[c]cc(C(=O)NCC#N)c1 + [H]; 472
- vinyl: C=CCNC(=O)c1cccc(C(C)(C)C)c1; C=CCNC(=O)c1c[c]cc(C(C)(C)C)c1 + [H]; 471
- ethynyl: C#CCNC(=O)c1cccc(C(C)(C)C)c1; C#CCNC(=O)c1c[c]cc(C(C)(C)C)c1 + [H]; 471
- nitro: CC(C)(C)c1cccc(C(=O)NC[N+](=O)[O-])c1; CC(C)(C)c1c[c]cc(C(=O)NC[N+](=O)[O-])c1 + [H]; 472
- hydroxy: CC(C)(C)c1cccc(C(=O)NCO)c1; CC(C)(C)c1c[c]cc(C(=O)NCO)c1 + [H]; 471
- methoxy: COCNC(=O)c1cccc(C(C)(C)C)c1; COCNC(=O)c1c[c]cc(C(C)(C)C)c1 + [H]; 471
- methyl: CCNC(=O)c1cccc(C(C)(C)C)c1; CCNC(=O)c1c[c]cc(C(C)(C)C)c1 + [H]; 470
- formyl: CC(C)(C)c1cccc(C(=O)NCC=O)c1; CC(C)(C)c1c[c]cc(C(=O)NCC=O)c1 + [H]; 471
- acetyl: CC(=O)CNC(=O)c1cccc(C(C)(C)C)c1; CC(=O)CNC(=O)c1c[c]cc(C(C)(C)C)c1 + [H]; 471
- tert-butyl: CC(C)(C)CNC(=O)c1cccc(C(C)(C)C)c1; CC(C)(C)CNC(=O)c1c[c]cc(C(C)(C)C)c1 + [H]; 470

- aminomethyl: NCc1ccccc1Cl; NCc1ccc[c]c1Cl + [H]; 478
- benzyl: Clc1ccccc1Cc1ccccc1; Clc1[c]cccc1Cc1ccccc1 + [H]; 478
- methylsulfonyl: CS(=O)(=O)c1ccccc1Cl; CS(=O)(=O)c1ccc[c]c1Cl + [H]; 480
- amino: Nc1ccccc1Cl; Nc1ccc[c]c1Cl + [H]; 477
- carboxy: O=C(O)c1ccccc1Cl; O=C(O)c1ccc[c]c1Cl + [H]; 480
- tert-butyl: CC(C)(C)c1ccccc1Cl; CC(C)(C)c1ccc[c]c1Cl + [H]; 476
- methoxycarbonyl: COC(=O)c1ccccc1Cl; COC(=O)c1ccc[c]c1Cl + [H]; 479
- phenyl: Clc1ccccc1-c1ccccc1; Clc1[c]cccc1-c1ccccc1 + [H]; 478
- methylthio: CSc1ccccc1Cl; CSc1ccc[c]c1Cl + [H]; 477
- isopropyl: CC(C)c1ccccc1Cl; CC(C)c1ccc[c]c1Cl + [H]; 475
- methyl: Cc1ccccc1Cl; Cc1ccc[c]c1Cl + [H]; 478
- carbamoyl: NC(=O)c1ccccc1Cl; NC(=O)c1ccc[c]c1Cl + [H]; 478